Computed positions (Å) and forces (kcal/mol/Å, ±0.2), distorted molecules. Atoms in the order of the SMILES, hydrogens last

# CC(C)(C)CC(=O)C(=O)CS(C)(=O)=O

Energy above the relaxed shape: 111.0 kcal/mol

C1: at (1.296, 1.714, 2.606); force (94.2, -35.6, -121.6)
C2: at (0.764, 0.614, 1.547); force (127.7, 13.8, 58.0)
C3: at (-0.641, 0.829, 1.345); force (-11.4, 13.4, 25.1)
C4: at (1.229, -0.749, 2.158); force (-152.9, 24.9, 46.0)
C5: at (1.681, 0.736, 0.262); force (-176.4, 187.5, 33.7)
C6: at (1.274, -0.101, -0.693); force (59.5, -226.0, -118.6)
O7: at (1.894, -1.240, -0.938); force (-26.3, 74.9, 35.9)
C8: at (0.310, 0.045, -1.759); force (-43.1, 36.3, 0.1)
O9: at (-0.120, 1.150, -1.923); force (-20.7, 59.5, -14.3)
C10: at (-0.218, -1.017, -2.622); force (-4.5, -14.8, -33.2)
S11: at (-1.641, -1.851, -1.917); force (5.5, 63.0, -149.5)
C12: at (-2.783, -0.547, -2.095); force (-108.8, -19.1, -6.8)
O13: at (-1.877, -2.956, -2.762); force (-18.6, -18.7, -11.4)
O14: at (-1.408, -1.979, -0.595); force (25.8, -27.1, 164.5)
H15: at (2.473, 1.680, 2.590); force (-51.9, -9.6, 24.9)
H16: at (1.178, 2.658, 2.189); force (-12.2, 44.0, -29.5)
H17: at (0.760, 1.796, 3.441); force (-35.1, -15.5, 89.1)
H18: at (-1.020, 0.106, 0.736); force (-35.4, -47.3, -36.6)
H19: at (-0.838, 1.774, 0.924); force (-2.5, 28.8, -15.5)
H20: at (-1.130, 0.817, 2.296); force (-11.6, -6.0, 13.2)
H21: at (2.186, -0.845, 2.481); force (67.6, -1.2, 5.3)
H22: at (0.573, -0.795, 3.183); force (33.0, -5.5, -49.9)
H23: at (0.825, -1.524, 1.534); force (8.8, -17.9, -3.3)
H24: at (2.602, 0.724, 0.458); force (165.6, -15.6, 40.8)
H25: at (1.454, 1.895, -0.150); force (12.0, -64.2, 20.0)
H26: at (0.488, -1.779, -2.693); force (27.5, -36.1, -0.9)
H27: at (-0.406, -0.703, -3.690); force (-2.9, 2.2, 33.1)
H28: at (-2.449, 0.388, -1.531); force (-17.1, -32.5, -23.4)
H29: at (-3.894, -1.029, -1.770); force (69.3, 30.5, 7.0)
H30: at (-3.173, -0.461, -3.154); force (35.0, 13.7, 17.9)

# OC(O)(Cc1ccc(F)cc1)c1ccccc1

Energy above the relaxed shape: 52.2 kcal/mol

O1: at (0.502, -1.482, 0.771); force (0.0, 21.0, -10.8)
C2: at (0.074, -0.638, -0.330); force (-2.8, -29.1, 24.3)
O3: at (1.051, -0.630, -1.309); force (22.8, -28.3, -16.4)
C4: at (-0.124, 0.812, 0.098); force (32.1, 22.2, -45.0)
C5: at (1.124, 1.449, 0.800); force (-110.3, -52.8, -15.9)
C6: at (1.161, 1.500, 2.157); force (-40.6, -14.7, 55.5)
C7: at (2.225, 2.089, 2.837); force (-12.5, -29.5, -37.1)
C8: at (3.334, 2.457, 2.071); force (-94.9, -26.7, 22.9)
F9: at (4.327, 2.898, 2.745); force (65.3, 26.8, 12.5)
C10: at (3.223, 2.373, 0.717); force (67.4, 33.2, 4.6)
C11: at (2.122, 1.910, 0.082); force (46.2, 17.7, -71.0)
C12: at (-1.232, -1.255, -0.892); force (42.7, -0.7, 111.1)
C13: at (-1.522, -0.876, -2.096); force (-125.4, -66.5, -109.5)
C14: at (-2.825, -1.536, -2.686); force (135.1, 108.9, -25.6)
C15: at (-3.610, -2.202, -1.932); force (-82.4, -75.7, 98.6)
C16: at (-3.346, -2.488, -0.541); force (85.3, 28.1, -4.1)
C17: at (-2.080, -2.046, -0.034); force (-45.4, -1.8, -12.5)
H18: at (1.273, -1.038, 1.168); force (-9.7, -5.1, -5.6)
H19: at (1.247, -1.577, -1.523); force (-6.0, 29.4, 5.9)
H20: at (-0.958, 0.821, 0.736); force (-25.9, 6.4, 19.6)
H21: at (-0.393, 1.356, -0.899); force (11.3, -15.1, 44.0)
H22: at (0.253, 1.023, 2.694); force (40.3, 25.0, -13.3)
H23: at (2.200, 2.054, 3.878); force (7.9, 7.6, 34.7)
H24: at (4.085, 2.766, 0.226); force (7.9, 0.8, -20.0)
H25: at (2.120, 1.896, -1.010); force (-2.9, -1.3, 9.8)
H26: at (-0.893, -0.454, -2.821); force (19.3, 22.1, -7.5)
H27: at (-3.071, -1.302, -3.692); force (-2.0, 1.2, -16.8)
H28: at (-4.541, -2.609, -2.280); force (-5.5, -1.1, -10.7)
H29: at (-3.941, -3.117, 0.081); force (-13.9, -3.2, 1.5)
H30: at (-1.784, -2.220, 1.020); force (-3.5, 1.0, -23.3)